## Conformers, calculated (gas phase, atoms numbered as in the SMILES, hydrogens last, ±0.4 kJ/mol)

### COC(=O)c1cccc2cc(C(F)(F)F)ccc12

conformer	shape	energy above the lowest (kJ/mol)
1	C1-O2-C3-O4 -1°; O2-C3-C5-C6 -16°; C10-C11-C12-F13 -3°	0.00
2	C1-O2-C3-O4 0°; O2-C3-C5-C6 -153°; C10-C11-C12-F13 -1°	5.20

### COC(=O)c1cccc2ccc3ccccc3c12

conformer	shape	energy above the lowest (kJ/mol)
1	C1-O2-C3-O4 -5°; O2-C3-C5-C6 120°	0.00
2	C1-O2-C3-O4 -1°; O2-C3-C5-C6 -61°	4.57

### COC(=O)c1cccc2nc(Cl)ncc12

conformer	shape	energy above the lowest (kJ/mol)
1	C1-O2-C3-O4 1°; O2-C3-C5-C6 15°	0.00
2	C1-O2-C3-O4 0°; O2-C3-C5-C6 -159°	4.28

### COC(=O)c1cccc2ncc(Nc3nc[nH]n3)nc12

conformer	shape	energy above the lowest (kJ/mol)
1	C1-O2-C3-O4 3°; O2-C3-C5-C6 -134°; C11-C12-N13-C14 0°; C12-N13-C14-N15 -180°	0.00
2	C1-O2-C3-O4 1°; O2-C3-C5-C6 40°; C11-C12-N13-C14 -3°; C12-N13-C14-N15 -179°	1.39
3	C1-O2-C3-O4 -3°; O2-C3-C5-C6 137°; C11-C12-N13-C14 5°; C12-N13-C14-N15 -6°	2.82